**Calculated isomers (gas phase, 298.15 K)**

C7H10N2O2 (±0.9 kJ/mol)

isomer,ΔH relative to the lowest isomer listed (kJ/mol)
NC(=O)[C@H]1NC(=O)[C@H]1C1CC1,0.0
NC(=O)[C@H]1NC(=O)[C@@H]1C1CC1,0.0

C10H9NS (±2 kJ/mol)

isomer,ΔH relative to the lowest isomer listed (kJ/mol)
CSc1cccc2cnccc12,37.4
Nc1cccc2ccc(S)cc12,0.0
N#Cc1ccc(/C=C/CS)cc1,102.7
CSc1cccc(/C=C\C#N)c1,105.7
C=Cc1cccc2cc(S)[nH]c12,71.7
C=Cc1ccc(-c2cccs2)[nH]1,105.4
N#CCc1cccc(/C=C/S)c1,105.7
c1snc2cc3c(cc12)CCC3,35.2

C7H8F2N2O3 (±1 kJ/mol)

isomer,ΔH relative to the lowest isomer listed (kJ/mol)
CC(F)(F)/C(=N/O)c1coc(N)c1O,0.0
CC(F)(F)/C(=N\O)c1coc(N)c1O,7.2